Conformers (computed, gas phase, atoms numbered as in the SMILES, hydrogens last, ±0.1 kcal/mol):

**O[C@H](c1cccnn1)[C@]12CO[C@H]3CC[C@H]3[C@H]1CSCN2**

conformer: shape | relative energy (kcal/mol)
1: H21-O1-C2-C3 9°; O1-C2-C3-C4 166°; O1-C2-C9-C10 72°; C2 on C9 equatorial; N20 on C9 axial; C13 on C12 equatorial; C14 on C15 axial; C17 on C16 equatorial; C2 on C9 axial; C10 on C9 equatorial; C15 on C16 axial; hydrogen bond O1-H···N8 1.91 Å | 0.00
2: H21-O1-C2-C3 117°; O1-C2-C3-C4 -21°; O1-C2-C9-C10 -81°; hydrogen bond O1-H···N20 1.90 Å | 1.72
3: H21-O1-C2-C3 91°; O1-C2-C3-C4 110°; O1-C2-C9-C10 -65°; hydrogen bond O1-H···N20 2.09 Å; hydrogen bond N20-H···N8 2.08 Å | 3.87
4: H21-O1-C2-C3 12°; O1-C2-C3-C4 164°; O1-C2-C9-C10 74°; hydrogen bond O1-H···N8 1.93 Å | 4.44
5: H21-O1-C2-C3 104°; O1-C2-C3-C4 133°; O1-C2-C9-C10 -76°; hydrogen bond O1-H···N20 2.00 Å | 5.03

**O[C@H](c1cccnn1)[C@]12CO[C@H]3CC[C@H]3[C@@H]1CSCN2**

1: H21-O1-C2-C3 80°; O1-C2-C3-C4 -17°; O1-C2-C9-C10 67°; C2 on C9 axial; N20 on C9 equatorial; C13 on C12 axial; C14 on C15 axial; C17 on C16 equatorial; C2 on C9 axial; C10 on C9 equatorial; C15 on C16 equatorial; hydrogen bond O1-H···O11 1.95 Å; hydrogen bond N20-H···N8 2.26 Å | 0.00
2: H21-O1-C2-C3 2°; O1-C2-C3-C4 173°; O1-C2-C9-C10 74°; hydrogen bond O1-H···N8 1.88 Å | 0.24
3: H21-O1-C2-C3 23°; O1-C2-C3-C4 146°; O1-C2-C9-C10 156°; hydrogen bond O1-H···N8 2.00 Å | 1.24
4: H21-O1-C2-C3 -69°; O1-C2-C3-C4 -28°; O1-C2-C9-C10 79° | 2.69

**O[C@H](c1cccnn1)[C@]12CO[C@@H]3CC[C@H]3[C@@H]1CSCN2**

1: H21-O1-C2-C3 87°; O1-C2-C3-C4 -15°; O1-C2-C9-C10 62°; hydrogen bond O1-H···O11 1.98 Å; hydrogen bond N20-H···N8 1.97 Å | 0.00
2: H21-O1-C2-C3 104°; O1-C2-C3-C4 121°; O1-C2-C9-C10 -74°; C2 on C9 axial; N20 on C9 equatorial; C13 on C12 equatorial; C14 on C15 equatorial; C17 on C16 equatorial; C2 on C9 axial; C10 on C9 equatorial; C15 on C16 equatorial; hydrogen bond O1-H···N20 1.99 Å | 0.99
3: H21-O1-C2-C3 73°; O1-C2-C3-C4 132°; O1-C2-C9-C10 54°; hydrogen bond O1-H···O11 2.18 Å | 1.53
4: H21-O1-C2-C3 -151°; O1-C2-C3-C4 -38°; O1-C2-C9-C10 -75°; hydrogen bond N20-H···O1 2.15 Å | 2.16
5: H21-O1-C2-C3 28°; O1-C2-C3-C4 141°; O1-C2-C9-C10 -71°; C2 on C9 axial; N20 on C9 equatorial; C13 on C12 equatorial; C14 on C15 equatorial; C17 on C16 equatorial; C2 on C9 axial; C10 on C9 equatorial; C15 on C16 equatorial; hydrogen bond O1-H···N8 2.04 Å | 2.32